# Bonds broken and formed, computed (isolated molecules, 298.15 K, bond dissociation enthalpies in kcal/mol, from a machine-learned potential, ±0.6 kcal/mol)

COC(=O)c1cccc(C(=O)CS(C)(=O)=O)c1 + ClCl → Cl + CS(=O)(=O)CC(=O)c1cccc(C(=O)OCCl)c1: ΔH -27.6 kcal/mol
  broken: H-C in COC(=O)c1cccc(C(=O)CS(C)(=O)=O)c1 99.9, Cl-Cl in ClCl 57.8
  formed: H-Cl in Cl 103.0, C-Cl in CS(=O)(=O)CC(=O)c1cccc(C(=O)OCCl)c1 82.3

COCC(=O)c1cccc(C(=O)O)c1 + N → CON + CC(=O)c1cccc(C(=O)O)c1: ΔH 32.5 kcal/mol
  broken: O-C in COCC(=O)c1cccc(C(=O)O)c1 77.4, N-H in N 107.2
  formed: O-N in CON 55.3, C-H in CC(=O)c1cccc(C(=O)O)c1 96.8